# Geometry and vibrations, calculated (isolated molecules, Å, at the energy minimum)

## NNc1ccc(S(N)(=O)=O)cc1, C6H9N3O2S

Frequencies (harmonic, cm-1): 18, 68, 124, 138, 154, 203, 248, 290, 327, 383, 384, 420, 446, 484, 503, 525, 557, 596, 634, 641, 708, 732, 827, 838, 844, 890, 937, 969, 984, 1026, 1093, 1125, 1131, 1176, 1193, 1208, 1310, 1326, 1333, 1353, 1409, 1434, 1515, 1542, 1590, 1632, 1652, 1695, 3178, 3201, 3211, 3215, 3457, 3540, 3567, 3612, 3656
Zero-point energy: 101.9 kcal/mol
Entropy at 298.15 K (vibrations below 60 cm^-1 counted as 60): 443.9 J/(mol K)
Rotational constants (GHz): 2.431, 0.412, 0.381

21
NNc1ccc(S(N)(=O)=O)cc1
H -0.653 -1.709 -3.144
H -0.551 -2.393 0.429
C -0.303 -1.073 -1.256
C -0.379 -1.378 0.105
H -0.347 -3.889 -1.506
C 0.001 0.934 0.651
N 1.839 2.225 2.117
C -0.082 0.256 -1.649
H -0.298 -0.602 2.107
C 0.068 1.252 -0.705
O -0.135 3.435 1.240
S 0.212 2.191 1.851
C -0.228 -0.374 1.054
O -0.395 1.742 3.064
H -0.036 0.497 -2.704
H 2.234 3.109 1.832
H 0.218 2.279 -1.007
N -0.397 -2.051 -2.234
N -1.013 -3.285 -1.968
H -1.809 -3.160 -1.351
H 2.052 1.992 3.075

## CO/C(Cc1ccc([N+](=O)[O-])cc1)=N\CCN, C11H15N3O3

Frequencies (harmonic, cm-1): 15, 25, 48, 50, 60, 93, 98, 129, 156, 194, 209, 245, 270, 287, 304, 338, 360, 399, 418, 443, 482, 493, 528, 594, 636, 656, 691, 736, 758, 814, 823, 855, 862, 871, 876, 886, 922, 961, 987, 1005, 1036, 1054, 1100, 1118, 1121, 1134, 1139, 1174, 1180, 1198, 1204, 1218, 1222, 1253, 1297, 1314, 1341, 1345, 1364, 1386, 1389, 1440, 1450, 1470, 1476, 1487, 1513, 1514, 1515, 1534, 1585, 1648, 1652, 1655, 1732, 2983, 3023, 3041, 3069, 3071, 3078, 3120, 3122, 3162, 3182, 3190, 3234, 3234, 3501, 3589
Zero-point energy: 163.6 kcal/mol
Entropy at 298.15 K (vibrations below 60 cm^-1 counted as 60): 556.3 J/(mol K)
Rotational constants (GHz): 0.975, 0.191, 0.174

32
CO/C(Cc1ccc([N+](=O)[O-])cc1)=N\CCN
H 2.705 -2.051 -1.244
N -0.191 2.056 0.242
C -0.898 1.007 0.292
H -3.378 -0.321 -1.361
C -0.630 -0.033 1.346
C -0.465 3.003 -0.835
H -2.193 -1.273 -0.449
C 1.484 -3.430 -0.162
H -1.553 -0.356 1.827
C 1.875 -2.162 -0.565
H 0.297 4.868 -1.537
H 0.158 -4.639 0.998
H 1.513 3.800 -0.830
C 0.428 -3.635 0.711
O 3.158 -4.389 -1.422
H 1.463 -0.067 -0.377
C 0.107 -1.236 0.802
C -0.257 -2.526 1.189
H -0.350 2.514 -1.806
H -1.494 3.360 -0.765
O 1.818 -5.703 -0.339
O -1.857 0.777 -0.643
H 0.411 4.205 1.300
N 0.253 4.862 0.545
N 2.209 -4.596 -0.680
H 0.914 5.616 0.667
H -3.351 -0.220 0.408
C -2.737 -0.331 -0.485
C 1.178 -1.066 -0.077
C 0.487 4.173 -0.719
H -0.017 0.459 2.099
H -1.086 -2.666 1.870

## CC(=O)O[C@@H]1COC(=O)[C@@H]1O, C6H8O5

Frequencies (harmonic, cm-1): 57, 64, 81, 104, 168, 209, 231, 270, 302, 358, 434, 526, 540, 606, 618, 653, 745, 778, 846, 893, 963, 997, 1006, 1044, 1075, 1082, 1137, 1175, 1218, 1238, 1244, 1280, 1308, 1375, 1393, 1417, 1422, 1433, 1480, 1487, 1517, 1803, 1858, 2990, 3069, 3079, 3139, 3144, 3172, 3185, 3769
Zero-point energy: 91.5 kcal/mol
Entropy at 298.15 K (vibrations below 60 cm^-1 counted as 60): 429.8 J/(mol K)
Rotational constants (GHz): 1.990, 0.767, 0.694

19
CC(=O)O[C@@H]1COC(=O)[C@@H]1O
H -1.866 2.197 0.903
C 2.426 0.804 -1.588
H 0.602 -0.611 1.609
H -1.725 -0.089 2.105
O 0.576 0.378 -0.209
C -2.268 0.062 0.068
O -1.167 1.763 1.405
C -0.084 -0.380 0.800
H 2.459 1.829 -1.225
C 1.802 -0.077 -0.554
H 1.815 0.793 -2.489
O -1.952 -1.149 -0.426
C -0.739 -1.621 0.203
H 3.425 0.446 -1.810
H -0.129 -2.094 -0.557
C -1.323 0.398 1.207
O 2.290 -1.066 -0.074
H -0.996 -2.344 0.977
O -3.146 0.760 -0.348

## C=C(C)c1ccc(C)o1, C8H10O

Frequencies (harmonic, cm-1): 70, 135, 152, 168, 188, 262, 310, 368, 485, 496, 587, 627, 644, 684, 757, 798, 850, 905, 929, 966, 987, 1010, 1029, 1042, 1067, 1072, 1173, 1234, 1264, 1352, 1398, 1417, 1422, 1444, 1484, 1489, 1502, 1504, 1584, 1647, 1690, 3038, 3046, 3100, 3111, 3136, 3145, 3159, 3254, 3256, 3268
Zero-point energy: 99.6 kcal/mol
Entropy at 298.15 K (vibrations below 60 cm^-1 counted as 60): 386.6 J/(mol K)
Rotational constants (GHz): 3.807, 1.113, 0.871

19
C=C(C)c1ccc(C)o1
H 0.814 1.129 -2.247
H -2.981 0.294 -0.867
H 2.877 -1.979 1.932
C -0.939 0.918 -1.089
H -0.711 1.946 -2.912
H 0.218 -1.655 2.667
H -2.578 1.763 0.010
C -2.400 1.215 -0.916
H 3.417 -0.537 1.065
C 2.737 -1.388 1.031
H -1.854 -0.338 1.444
C -0.331 0.120 -0.040
H -2.767 1.812 -1.747
H 3.004 -1.997 0.169
O 0.996 -0.192 -0.145
C 0.243 -1.108 1.741
C -0.236 1.355 -2.142
C -0.838 -0.421 1.103
C 1.329 -0.938 0.945

## CP(C)c1c(/C=N\O)cccc1C(=O)O, C10H12NO3P

Frequencies (harmonic, cm-1): 32, 49, 54, 70, 127, 136, 151, 180, 189, 205, 220, 240, 275, 296, 312, 370, 398, 434, 444, 496, 504, 564, 617, 638, 655, 689, 731, 738, 751, 778, 813, 830, 840, 870, 889, 904, 932, 941, 962, 970, 1002, 1067, 1142, 1148, 1192, 1232, 1268, 1291, 1314, 1328, 1334, 1376, 1380, 1455, 1464, 1473, 1483, 1488, 1493, 1611, 1625, 1691, 1798, 3036, 3040, 3118, 3123, 3147, 3154, 3194, 3197, 3207, 3216, 3763, 3842
Zero-point energy: 130.1 kcal/mol
Entropy at 298.15 K (vibrations below 60 cm^-1 counted as 60): 524.7 J/(mol K)
Rotational constants (GHz): 0.772, 0.451, 0.326

27
CP(C)c1c(/C=N\O)cccc1C(=O)O
H 2.468 -2.151 -0.970
H -2.026 1.677 -1.086
H 3.981 0.756 -1.243
C 1.087 2.535 0.948
O 3.455 0.133 -0.726
H 0.854 -3.899 -0.278
H -2.101 -0.178 2.243
H -0.404 2.193 -1.614
C -0.875 -1.130 0.655
C 0.621 -2.854 -0.131
H -4.285 -2.072 -0.257
C -0.587 -2.478 0.429
H -1.438 3.283 -0.652
P -0.475 1.589 0.764
O -3.344 -1.926 -0.139
O 1.856 1.334 -1.724
C 1.528 -1.876 -0.515
H 0.836 3.445 1.493
C 2.166 0.429 -0.992
C 0.026 -0.118 0.271
H -1.312 -3.224 0.719
N -3.320 -1.167 1.042
C -2.137 -0.796 1.356
H 1.786 1.969 1.564
H 1.558 2.803 0.007
C 1.222 -0.526 -0.352
C -1.139 2.247 -0.814